Computed positions (Å), relaxed positions (Å), forces (kcal/mol/Å, ±0.2) and work on the way back, half of force times distance (kcal/mol), a distorted molecule. Atoms in the order of the SMILES, hydrogens last

# N#C/N=C\C=C\C=O

atom x y z x0 y0 z0 Fx Fy Fz work
N1 1.598 2.591 -1.920 1.591 2.588 -1.901 0.1 -6.7 0.8 0.0
C2 1.755 1.471 -1.642 1.769 1.471 -1.631 2.5 -5.4 4.7 0.0
N3 2.053 0.177 -1.360 2.068 0.184 -1.378 2.2 9.4 -7.5 0.1
C4 1.254 -0.500 -0.612 1.266 -0.494 -0.634 -3.4 1.2 -0.7 0.0
C5 0.029 0.035 -0.011 0.042 -0.011 -0.020 -3.2 -79.4 26.4 1.7
C6 -0.752 -0.803 0.758 -0.722 -0.811 0.740 38.8 23.1 -30.4 0.8
C7 -1.959 -0.305 1.362 -1.965 -0.313 1.355 -18.5 13.4 3.0 0.0
O8 -2.698 -0.981 2.037 -2.677 -1.001 2.048 -3.2 -3.9 4.6 0.0
H9 1.547 -1.556 -0.456 1.545 -1.528 -0.454 -8.4 16.4 2.2 0.2
H10 -0.251 1.020 -0.192 -0.243 1.021 -0.196 -8.0 36.9 -6.2 0.0
H11 -0.478 -1.833 0.921 -0.460 -1.845 0.931 0.8 -2.9 1.3 0.0
H12 -2.190 0.757 1.147 -2.213 0.741 1.142 0.2 -2.1 1.9 0.0

Sum of the work: 2.9 kcal/mol. Energy above the relaxed shape: 2.9 kcal/mol